**Bonds broken and formed (calculated, gas phase, 298.15 K, bond dissociation enthalpies in kJ/mol, ±2 kJ/mol)**

C=Cc1cc(C(C)=O)no1 + CCl → C + C=Cc1onc(C(C)=O)c1Cl; broken H-C in C=Cc1cc(C(C)=O)no1 514.0, C-Cl in CCl 349.7; formed H-C in C 438.0, C-Cl in C=Cc1onc(C(C)=O)c1Cl 421.3; ΔH 863.7 - 859.3 = 4.4 kJ/mol